Conformers, computed (gas phase, atoms numbered as in the SMILES, hydrogens last, ±0.1 kcal/mol):

C[C@H](C#C[C@H]1C[C@H]1N)Sc1nc(N(C)C)no1:

conformer: shape | ΔE (kcal/mol)
1: C6-C7-N8-H26 51°; C1-C2-S9-C10 -171°; C2-S9-C10-N11 3°; N11-C12-N13-C14 173° | 0.00
2: C6-C7-N8-H26 50°; C1-C2-S9-C10 -177°; C2-S9-C10-N11 -160°; N11-C12-N13-C14 170° | 0.40
3: C6-C7-N8-H26 149°; C1-C2-S9-C10 -76°; C2-S9-C10-N11 -5°; N11-C12-N13-C14 -30° | 0.41
4: C6-C7-N8-H26 -90°; C1-C2-S9-C10 -75°; C2-S9-C10-N11 -5°; N11-C12-N13-C14 171° | 0.89
5: C6-C7-N8-H26 -89°; C1-C2-S9-C10 -76°; C2-S9-C10-N11 -4°; N11-C12-N13-C14 29° | 1.00

C[C@H](C#C[C@@H]1C[C@H]1N)Sc1nc(N(C)C)no1:

1: C6-C7-N8-H26 -83°; C1-C2-S9-C10 -77°; C2-S9-C10-N11 -5°; N11-C12-N13-C14 -30° | 0.00
2: C6-C7-N8-H26 -83°; C1-C2-S9-C10 -75°; C2-S9-C10-N11 -5°; N11-C12-N13-C14 172° | 0.08
3: C6-C7-N8-H26 157°; C1-C2-S9-C10 -76°; C2-S9-C10-N11 -3°; N11-C12-N13-C14 172° | 0.19
4: C6-C7-N8-H26 158°; C1-C2-S9-C10 -72°; C2-S9-C10-N11 172°; N11-C12-N13-C14 -28° | 0.88
5: C6-C7-N8-H26 -83°; C1-C2-S9-C10 -74°; C2-S9-C10-N11 174°; N11-C12-N13-C14 172° | 0.90

C[C@H](C#C[C@@H]1C[C@@H]1N)Sc1nc(N(C)C)no1:

1: C6-C7-N8-H26 60°; C1-C2-S9-C10 -173°; C2-S9-C10-N11 10°; N11-C12-N13-C14 173° | 0.00
2: C6-C7-N8-H26 -25°; C1-C2-S9-C10 -176°; C2-S9-C10-N11 21°; N11-C12-N13-C14 34° | 1.04
3: C6-C7-N8-H26 -29°; C1-C2-S9-C10 -74°; C2-S9-C10-N11 -7°; N11-C12-N13-C14 -172° | 1.74
4: C6-C7-N8-H26 -30°; C1-C2-S9-C10 -76°; C2-S9-C10-N11 -4°; N11-C12-N13-C14 172° | 1.75
5: C6-C7-N8-H26 -37°; C1-C2-S9-C10 179°; C2-S9-C10-N11 -129°; N11-C12-N13-C14 -171° | 1.76